Enthalpies of isomers (computed, gas phase, 298.15 K):

**C4H2F3NS2 (±1.9 kJ/mol)**

isomer              ΔH relative to the lowest isomer listed (kJ/mol)
FC(F)(F)c1nc(S)cs1  15.7
FC(F)(F)c1csc(S)n1  0.0

**C7H9BO4 (±0.9 kJ/mol)**

isomer                          ΔH relative to the lowest isomer listed (kJ/mol)
CC#C[C@@H]1COC(=O)[C@H]1B(O)O   0.0
CC#C[C@@H]1COC(=O)[C@@H]1B(O)O  1.0

**C10H16N4O (±3 kJ/mol)**

isomer                                 ΔH relative to the lowest isomer listed (kJ/mol)
CC(C)(C)[C@@H](N)n1ccc(OCC#N)n1        0.0
CN(c1cc[nH]n1)[C@@H](OC#N)C(C)(C)C     47.0
NN[C@@H]1CC[C@H]([C@@H](O)c2cnccn2)C1  18.2
C1C[C@@H]2Cc3nnoc3CC[C@@H]2NCN1        89.5

**C8H10O2 (±1.9 kJ/mol)**

isomer                       ΔH relative to the lowest isomer listed (kJ/mol)
O=CCCCc1ccco1                78.2
O[C@@H]1CC[C@H]1c1ccco1      132.1
O=C(O)C1=C[C@@H]2CC[C@H]1C2  0.0
COc1ccccc1CO                 51.5
CC(=O)[C@@H]1CCC=C1C=O       50.8

**C12H20N4O2 (±1.2 kJ/mol)**

isomer                                     ΔH relative to the lowest isomer listed (kJ/mol)
CC[C@@H](C)[C@H](OC1CC1)c1ncn(C(=O)CN)n1   0.0
CC[C@@H](C)[C@@H](OC1CC1)c1ncn(C(=O)CN)n1  0.5

**C8H14O3 (±2 kJ/mol)**

isomer                    ΔH relative to the lowest isomer listed (kJ/mol)
CC(=O)C[C@@H](C)COC(C)=O  0.0
C=C(C)CC(=O)OCCCO         86.5
COC(=O)C[C@@H](C)CC(C)=O  10.3

**C9H12ClNO (±2 kJ/mol)**

isomer                     ΔH relative to the lowest isomer listed (kJ/mol)
C=C[C@@H](CCl)OC/C=C/CC#N  186.2
CO[C@@H](N)Cc1ccc(Cl)cc1   27.4
CC(C)c1cc(CO)cc(Cl)n1      0.0

**C8H6ClN5O2 (±1.1 kJ/mol)**

isomer                           ΔH relative to the lowest isomer listed (kJ/mol)
O/N=C\n1ccc(/C=N\c2noc(Cl)n2)c1  24.2
O/N=C/n1ccc(/C=N\c2noc(Cl)n2)c1  22.9
O/N=C\n1ccc(/C=N/c2noc(Cl)n2)c1  1.2
O/N=C/n1ccc(/C=N/c2noc(Cl)n2)c1  0.0